Conformers (calculated, gas phase, atoms numbered as in the SMILES, hydrogens last, machine-learned potential, ±0.1 kcal/mol)

NC(=O)/N=C\C=C\OC(F)(F)F

{"conformer": "1", "shape": "H13-N1-C2-O3 9°; N1-C2-N4-C5 -134°; N4-C5-C6-C7 178°; C6-C7-O8-C9 -178°; C7-O8-C9-F10 180°", "energy_above_the_lowest_kcal_per_mol": 0.00}
{"conformer": "2", "shape": "H13-N1-C2-O3 165°; N1-C2-N4-C5 -136°; N4-C5-C6-C7 178°; C6-C7-O8-C9 0°; C7-O8-C9-F10 61°", "energy_above_the_lowest_kcal_per_mol": 0.95}
{"conformer": "3", "shape": "H13-N1-C2-O3 10°; N1-C2-N4-C5 -112°; N4-C5-C6-C7 -34°; C6-C7-O8-C9 175°; C7-O8-C9-F10 -61°", "energy_above_the_lowest_kcal_per_mol": 2.52}
{"conformer": "4", "shape": "H13-N1-C2-O3 -159°; N1-C2-N4-C5 109°; N4-C5-C6-C7 -28°; C6-C7-O8-C9 167°; C7-O8-C9-F10 -60°", "energy_above_the_lowest_kcal_per_mol": 4.26}

c1csc(Cc2ccncc2)c1

{"conformer": "1", "shape": "S3-C4-C5-C6 70°; C4-C5-C6-C7 -131°", "energy_above_the_lowest_kcal_per_mol": 0.00}
{"conformer": "2", "shape": "S3-C4-C5-C6 -108°; C4-C5-C6-C7 -105°", "energy_above_the_lowest_kcal_per_mol": 0.65}

CCC(=O)/C=C(/C)O

{"conformer": "1", "shape": "C1-C2-C3-O4 0°; C2-C3-C5-C6 180°; C5-C6-O8-H18 0°; hydrogen bond O8-H···O4 1.65 Å", "energy_above_the_lowest_kcal_per_mol": 0.00}
{"conformer": "2", "shape": "C1-C2-C3-O4 93°; C2-C3-C5-C6 178°; C5-C6-O8-H18 0°; hydrogen bond O8-H···O4 1.64 Å", "energy_above_the_lowest_kcal_per_mol": 0.70}

CCC(=O)/C=C(\C)O

{"conformer": "1", "shape": "C1-C2-C3-O4 -1°; C2-C3-C5-C6 180°; C5-C6-O8-H18 0°", "energy_above_the_lowest_kcal_per_mol": 0.00}
{"conformer": "2", "shape": "C1-C2-C3-O4 1°; C2-C3-C5-C6 -180°; C5-C6-O8-H18 180°", "energy_above_the_lowest_kcal_per_mol": 0.75}
{"conformer": "3", "shape": "C1-C2-C3-O4 -69°; C2-C3-C5-C6 -173°; C5-C6-O8-H18 2°", "energy_above_the_lowest_kcal_per_mol": 1.42}
{"conformer": "4", "shape": "C1-C2-C3-O4 -99°; C2-C3-C5-C6 -177°; C5-C6-O8-H18 -179°", "energy_above_the_lowest_kcal_per_mol": 1.74}